## Bond dissociation enthalpy by substituent (computed, gas phase, 298.15 K, from a machine-learned potential, ±3 kJ/mol)

substituent: molecule | product | bond dissociation enthalpy (kJ/mol)
phenyl: CC(=O)c1ccc2cc(-c3ccccc3)oc2c1 | CC(=O)c1ccc2[c]c(-c3ccccc3)oc2c1 + [H] | 502
tert-butyl: CC(=O)c1ccc2cc(C(C)(C)C)oc2c1 | CC(=O)c1ccc2[c]c(C(C)(C)C)oc2c1 + [H] | 502
isopropyl: CC(=O)c1ccc2cc(C(C)C)oc2c1 | CC(=O)c1ccc2[c]c(C(C)C)oc2c1 + [H] | 502
ethyl: CCc1cc2ccc(C(C)=O)cc2o1 | CCc1[c]c2ccc(C(C)=O)cc2o1 + [H] | 503
aminomethyl: CC(=O)c1ccc2cc(CN)oc2c1 | CC(=O)c1ccc2[c]c(CN)oc2c1 + [H] | 503
methyl: CC(=O)c1ccc2cc(C)oc2c1 | CC(=O)c1ccc2[c]c(C)oc2c1 + [H] | 503
H: CC(=O)c1ccc2ccoc2c1 | CC(=O)c1ccc2[c]coc2c1 + [H] | 504
vinyl: C=Cc1cc2ccc(C(C)=O)cc2o1 | C=Cc1[c]c2ccc(C(C)=O)cc2o1 + [H] | 504
hydroxymethyl: CC(=O)c1ccc2cc(CO)oc2c1 | CC(=O)c1ccc2[c]c(CO)oc2c1 + [H] | 504
cyclopropyl: CC(=O)c1ccc2cc(C3CC3)oc2c1 | CC(=O)c1ccc2[c]c(C3CC3)oc2c1 + [H] | 504
methylthio: CSc1cc2ccc(C(C)=O)cc2o1 | CSc1[c]c2ccc(C(C)=O)cc2o1 + [H] | 505
dimethylamino: CC(=O)c1ccc2cc(N(C)C)oc2c1 | CC(=O)c1ccc2[c]c(N(C)C)oc2c1 + [H] | 505
mercapto: CC(=O)c1ccc2cc(S)oc2c1 | CC(=O)c1ccc2[c]c(S)oc2c1 + [H] | 505
ethynyl: C#Cc1cc2ccc(C(C)=O)cc2o1 | C#Cc1[c]c2ccc(C(C)=O)cc2o1 + [H] | 506
formyl: CC(=O)c1ccc2cc(C=O)oc2c1 | CC(=O)c1ccc2[c]c(C=O)oc2c1 + [H] | 506
amino: CC(=O)c1ccc2cc(N)oc2c1 | CC(=O)c1ccc2[c]c(N)oc2c1 + [H] | 507
methoxy: COc1cc2ccc(C(C)=O)cc2o1 | COc1[c]c2ccc(C(C)=O)cc2o1 + [H] | 507
methoxycarbonyl: COC(=O)c1cc2ccc(C(C)=O)cc2o1 | COC(=O)c1[c]c2ccc(C(C)=O)cc2o1 + [H] | 507
carboxy: CC(=O)c1ccc2cc(C(=O)O)oc2c1 | CC(=O)c1ccc2[c]c(C(=O)O)oc2c1 + [H] | 507
acetoxy: CC(=O)Oc1cc2ccc(C(C)=O)cc2o1 | CC(=O)Oc1[c]c2ccc(C(C)=O)cc2o1 + [H] | 507
acetyl: CC(=O)c1ccc2cc(C(C)=O)oc2c1 | CC(=O)c1ccc2[c]c(C(C)=O)oc2c1 + [H] | 508
cyano: CC(=O)c1ccc2cc(C#N)oc2c1 | CC(=O)c1ccc2[c]c(C#N)oc2c1 + [H] | 508
bromo: CC(=O)c1ccc2cc(Br)oc2c1 | CC(=O)c1ccc2[c]c(Br)oc2c1 + [H] | 508
trifluoromethyl: CC(=O)c1ccc2cc(C(F)(F)F)oc2c1 | CC(=O)c1ccc2[c]c(C(F)(F)F)oc2c1 + [H] | 508
chloro: CC(=O)c1ccc2cc(Cl)oc2c1 | CC(=O)c1ccc2[c]c(Cl)oc2c1 + [H] | 509
carbamoyl: CC(=O)c1ccc2cc(C(N)=O)oc2c1 | CC(=O)c1ccc2[c]c(C(N)=O)oc2c1 + [H] | 509
acetamido: CC(=O)Nc1cc2ccc(C(C)=O)cc2o1 | CC(=O)Nc1[c]c2ccc(C(C)=O)cc2o1 + [H] | 510
methylsulfonyl: CC(=O)c1ccc2cc(S(C)(=O)=O)oc2c1 | CC(=O)c1ccc2[c]c(S(C)(=O)=O)oc2c1 + [H] | 511
hydroxy: CC(=O)c1ccc2cc(O)oc2c1 | CC(=O)c1ccc2[c]c(O)oc2c1 + [H] | 511
fluoro: CC(=O)c1ccc2cc(F)oc2c1 | CC(=O)c1ccc2[c]c(F)oc2c1 + [H] | 512
nitro: CC(=O)c1ccc2cc([N+](=O)[O-])oc2c1 | CC(=O)c1ccc2[c]c([N+](=O)[O-])oc2c1 + [H] | 512